**Deprotonation enthalpy by substituent (computed, gas phase, 298.15 K, from a machine-learned potential, ±0.5 kcal/mol)**

substituent	molecule	product	deprotonation enthalpy (kcal/mol)
vinyl	C=Cc1cc(S)[nH]n1	C=Cc1cc(S)[n-]n1	343.0
hydroxy	Oc1cc(S)[nH]n1	Oc1cc(S)[n-]n1	345.8
ethynyl	C#Cc1cc(S)[nH]n1	C#Cc1cc(S)[n-]n1	338.9
methoxy	COc1cc(S)[nH]n1	COc1cc(S)[n-]n1	347.0
tert-butyl	CC(C)(C)c1cc(S)[nH]n1	CC(C)(C)c1cc(S)[n-]n1	346.5
methyl	Cc1cc(S)[nH]n1	Cc1cc(S)[n-]n1	348.4
acetamido	CC(=O)Nc1cc(S)[nH]n1	CC(=O)Nc1cc(S)[n-]n1	340.5
cyano	N#Cc1cc(S)[nH]n1	N#Cc1cc(S)[n-]n1	329.2
cyclopropyl	Sc1cc(C2CC2)n[nH]1	Sc1cc(C2CC2)n[n-]1	346.6
phenyl	Sc1cc(-c2ccccc2)n[nH]1	Sc1cc(-c2ccccc2)n[n-]1	341.0
bromo	Sc1cc(Br)n[nH]1	Sc1cc(Br)n[n-]1	337.5
benzyl	Sc1cc(Cc2ccccc2)n[nH]1	Sc1cc(Cc2ccccc2)n[n-]1	344.0